**Calculated reaction enthalpies from bond strengths (gas phase, 298.15 K, bond dissociation enthalpies in kJ/mol, ±2 kJ/mol)**

O=[N+]([O-])CCCCCF + chloromethane (CCl) -> CCF + O=[N+]([O-])CCCCCl
Broken: C-C in O=[N+]([O-])CCCCCF 384.5, C-Cl in chloromethane (CCl) 349.7
Formed: C-C in CCF 388.2, C-Cl in O=[N+]([O-])CCCCCl 357.1
ΔH = 734.2 - 745.3 = -11.1 kJ/mol

CC(C)(C)CC(=O)Br + hydrogen fluoride (F) -> fluoromethane (CF) + CC(C)CC(=O)Br
Broken: C-C in CC(C)(C)CC(=O)Br 360.9, F-H in hydrogen fluoride (F) 570.3
Formed: C-F in fluoromethane (CF) 461.5, C-H in CC(C)CC(=O)Br 402.8
ΔH = 931.2 - 864.3 = 66.9 kJ/mol

CN(C)CNC(=O)C(N)C(N)=O + chlorine (ClCl) -> CN(C)CNC(=O)C(Cl)C(N)=O + NCl
Broken: C-N in CN(C)CNC(=O)C(N)C(N)=O 353.6, Cl-Cl in chlorine (ClCl) 242.0
Formed: C-Cl in CN(C)CNC(=O)C(Cl)C(N)=O 295.2, N-Cl in NCl 256.4
ΔH = 595.6 - 551.6 = 44.0 kJ/mol